Geometry of CC(=O)N[C@H]1C[C@H](C(=O)CC(=O)O)[C@H](Br)S1, C9H12BrNO4S (calculated, gas phase, Å, at the energy minimum):

Rotational constants (GHz): 0.439, 0.253, 0.195

28
C9H12BrNO4S
H 1.430 -0.154 1.303
C -0.671 -1.152 3.058
O 2.750 0.380 -1.087
S -1.482 1.949 0.749
H 2.254 0.401 -3.496
H -0.849 -3.246 3.346
C 1.613 0.516 -1.470
C -1.507 -2.383 3.301
H 0.960 1.573 -3.198
C 0.263 -0.396 -3.428
C 0.893 0.726 0.960
Br 0.529 3.459 -1.098
C 0.460 0.625 -0.492
C 1.323 0.568 -2.967
C -0.391 0.897 1.763
H 1.539 1.594 1.092
H -1.905 -0.571 1.511
O 0.671 -1.115 -4.485
H -1.118 1.672 -1.606
H -0.197 1.385 2.716
H -1.993 -2.283 4.270
H -2.264 -2.541 2.536
C -0.484 1.799 -0.737
O -0.832 -0.518 -2.938
O 0.298 -0.871 3.741
N -1.065 -0.362 2.021
H -0.070 -1.684 -4.734
H -0.155 -0.271 -0.632